Calculated bond dissociation enthalpy by substituent (gas phase, 298.15 K, ±2 kJ/mol)

substituent: molecule, product, bond dissociation enthalpy (kJ/mol)
- amino: COC(=O)COc1cccc(N)c1, [CH2]C(=O)OC + Nc1cccc([O])c1, 247.7
- tert-butyl: COC(=O)COc1cccc(C(C)(C)C)c1, [CH2]C(=O)OC + CC(C)(C)c1cccc([O])c1, 247.7
- dimethylamino: COC(=O)COc1cccc(N(C)C)c1, [CH2]C(=O)OC + CN(C)c1cccc([O])c1, 247.9
- methylthio: COC(=O)COc1cccc(SC)c1, [CH2]C(=O)OC + CSc1cccc([O])c1, 248.0
- aminomethyl: COC(=O)COc1cccc(CN)c1, [CH2]C(=O)OC + NCc1cccc([O])c1, 248.2
- H: COC(=O)COc1ccccc1, [CH2]C(=O)OC + [O]c1ccccc1, 249.7
- acetoxy: COC(=O)COc1cccc(OC(C)=O)c1, [CH2]C(=O)OC + CC(=O)Oc1cccc([O])c1, 249.9
- cyclopropyl: COC(=O)COc1cccc(C2CC2)c1, [CH2]C(=O)OC + [O]c1cccc(C2CC2)c1, 250.3
- mercapto: COC(=O)COc1cccc(S)c1, [CH2]C(=O)OC + [O]c1cccc(S)c1, 250.7
- vinyl: C=Cc1cccc(OCC(=O)OC)c1, C=Cc1cccc([O])c1 + [CH2]C(=O)OC, 253.3
- bromo: COC(=O)COc1cccc(Br)c1, [CH2]C(=O)OC + [O]c1cccc(Br)c1, 253.7
- ethynyl: C#Cc1cccc(OCC(=O)OC)c1, C#Cc1cccc([O])c1 + [CH2]C(=O)OC, 253.8
- acetamido: COC(=O)COc1cccc(NC(C)=O)c1, [CH2]C(=O)OC + CC(=O)Nc1cccc([O])c1, 254.8
- acetyl: COC(=O)COc1cccc(C(C)=O)c1, [CH2]C(=O)OC + CC(=O)c1cccc([O])c1, 255.9
- carboxy: COC(=O)COc1cccc(C(=O)O)c1, [CH2]C(=O)OC + [O]c1cccc(C(=O)O)c1, 256.1
- methoxycarbonyl: COC(=O)COc1cccc(C(=O)OC)c1, [CH2]C(=O)OC + COC(=O)c1cccc([O])c1, 256.3
- trifluoromethyl: COC(=O)COc1cccc(C(F)(F)F)c1, [CH2]C(=O)OC + [O]c1cccc(C(F)(F)F)c1, 257.6
- formyl: COC(=O)COc1cccc(C=O)c1, [CH2]C(=O)OC + [O]c1cccc(C=O)c1, 258.5
- nitro: COC(=O)COc1cccc([N+](=O)[O-])c1, [CH2]C(=O)OC + [O]c1cccc([N+](=O)[O-])c1, 263.6
- methylsulfonyl: COC(=O)COc1cccc(S(C)(=O)=O)c1, [CH2]C(=O)OC + CS(=O)(=O)c1cccc([O])c1, 264.1

- cyclopropyl: CC(C)(C)c1ccc2cc(C3CC3)oc2c1, CC(C)(C)c1ccc2[c]c(C3CC3)oc2c1 + [H], 501.3
- ethyl: CCc1cc2ccc(C(C)(C)C)cc2o1, CCc1[c]c2ccc(C(C)(C)C)cc2o1 + [H], 501.5
- isopropyl: CC(C)c1cc2ccc(C(C)(C)C)cc2o1, CC(C)c1[c]c2ccc(C(C)(C)C)cc2o1 + [H], 501.7
- H: CC(C)(C)c1ccc2ccoc2c1, CC(C)(C)c1ccc2[c]coc2c1 + [H], 502.2
- vinyl: C=Cc1cc2ccc(C(C)(C)C)cc2o1, C=Cc1[c]c2ccc(C(C)(C)C)cc2o1 + [H], 502.4
- methylthio: CSc1cc2ccc(C(C)(C)C)cc2o1, CSc1[c]c2ccc(C(C)(C)C)cc2o1 + [H], 503.2
- dimethylamino: CN(C)c1cc2ccc(C(C)(C)C)cc2o1, CN(C)c1[c]c2ccc(C(C)(C)C)cc2o1 + [H], 503.8
- mercapto: CC(C)(C)c1ccc2cc(S)oc2c1, CC(C)(C)c1ccc2[c]c(S)oc2c1 + [H], 503.9
- formyl: CC(C)(C)c1ccc2cc(C=O)oc2c1, CC(C)(C)c1ccc2[c]c(C=O)oc2c1 + [H], 504.7
- amino: CC(C)(C)c1ccc2cc(N)oc2c1, CC(C)(C)c1ccc2[c]c(N)oc2c1 + [H], 505.3
- methoxycarbonyl: COC(=O)c1cc2ccc(C(C)(C)C)cc2o1, COC(=O)c1[c]c2ccc(C(C)(C)C)cc2o1 + [H], 505.5
- cyano: CC(C)(C)c1ccc2cc(C#N)oc2c1, CC(C)(C)c1ccc2[c]c(C#N)oc2c1 + [H], 506.2
- acetoxy: CC(=O)Oc1cc2ccc(C(C)(C)C)cc2o1, CC(=O)Oc1[c]c2ccc(C(C)(C)C)cc2o1 + [H], 506.2
- trifluoromethyl: CC(C)(C)c1ccc2cc(C(F)(F)F)oc2c1, CC(C)(C)c1ccc2[c]c(C(F)(F)F)oc2c1 + [H], 506.7
- bromo: CC(C)(C)c1ccc2cc(Br)oc2c1, CC(C)(C)c1ccc2[c]c(Br)oc2c1 + [H], 506.8
- chloro: CC(C)(C)c1ccc2cc(Cl)oc2c1, CC(C)(C)c1ccc2[c]c(Cl)oc2c1 + [H], 507.4
- carbamoyl: CC(C)(C)c1ccc2cc(C(N)=O)oc2c1, CC(C)(C)c1ccc2[c]c(C(N)=O)oc2c1 + [H], 508.0
- acetamido: CC(=O)Nc1cc2ccc(C(C)(C)C)cc2o1, CC(=O)Nc1[c]c2ccc(C(C)(C)C)cc2o1 + [H], 508.8
- hydroxy: CC(C)(C)c1ccc2cc(O)oc2c1, CC(C)(C)c1ccc2[c]c(O)oc2c1 + [H], 509.4
- fluoro: CC(C)(C)c1ccc2cc(F)oc2c1, CC(C)(C)c1ccc2[c]c(F)oc2c1 + [H], 510.3

- 4-methoxyphenyl: COc1ccc(C(Cc2cccs2)C(=O)O)cc1, COc1ccc([CH]Cc2cccs2)cc1 + O=[C]O, 337.0
- mercapto: O=C(O)C(S)Cc1cccs1, O=[C]O + S[CH]Cc1cccs1, 353.0
- phenoxy: O=C(O)C(Cc1cccs1)Oc1ccccc1, O=[C]O + [CH](Cc1cccs1)Oc1ccccc1, 362.6
- chloromethyl: O=C(O)C(CCl)Cc1cccs1, O=[C]O + ClC[CH]Cc1cccs1, 376.1
- trifluoromethyl: O=C(O)C(Cc1cccs1)C(F)(F)F, O=[C]O + FC(F)(F)[CH]Cc1cccs1, 377.7
- ethyl: CCC(Cc1cccs1)C(=O)O, CC[CH]Cc1cccs1 + O=[C]O, 383.2
- H: O=C(O)CCc1cccs1, O=[C]O + [CH2]Cc1cccs1, 391.1